Geometry (calculated, gas phase, Å, at the energy minimum)

51
C14H30BN3O3
N 0.207 0.555 2.623
H -1.930 -1.251 -1.587
H -0.671 -1.280 -2.823
H 0.992 -1.670 1.814
H 1.106 2.149 -3.901
H 1.950 -0.152 3.542
H 2.937 -2.676 2.162
H -1.200 -1.726 2.129
B -0.608 1.324 -3.583
H -2.857 -1.907 1.547
H -2.228 2.599 -1.856
H -2.954 1.251 -0.994
H 3.253 -2.826 0.421
H 0.220 -2.489 -0.214
C 3.392 -0.166 0.034
H 4.438 -2.041 1.477
C -0.057 -0.429 -0.928
H -1.532 -2.301 0.476
C 1.368 0.763 3.482
H -1.850 1.136 -5.011
C -2.020 1.617 -1.425
H -0.372 1.384 2.674
H 1.236 1.139 0.875
C 0.780 -1.569 -0.354
C -1.625 0.647 -2.557
N -1.909 -0.250 0.755
O -0.960 1.483 -4.883
H 2.040 1.551 3.117
H 1.025 1.024 4.482
H 3.381 -0.723 -0.915
C 0.561 0.343 1.226
H -3.452 -0.024 -2.816
H -1.325 2.440 0.448
H -0.053 2.155 -0.712
C -0.656 0.352 0.264
C -1.090 -0.688 -2.006
C -0.977 1.739 -0.311
O 0.618 1.761 -3.170
H 2.922 0.800 -0.136
N 2.748 -0.873 1.126
C -1.849 -1.614 1.253
H -3.714 0.101 1.708
H 4.434 0.011 0.299
O -2.789 0.391 -3.372
H 0.677 0.263 -1.352
H -2.834 1.564 1.320
C 1.292 -1.005 1.003
C 3.371 -2.172 1.300
H 1.610 -1.813 -1.018
C -2.717 0.543 1.672
H -2.328 0.562 2.695
SMILES: CN[C@H]1[C@H](N(C)C)C[C@H]2C[C@](O)(B(O)O)CC[C@@]21N(C)C

51
C14H30BN3O3
C -0.352 -0.055 1.727
H -0.817 1.608 3.529
C 0.473 -1.018 -1.795
H -2.747 2.176 -2.026
H -1.903 4.218 1.381
H 1.266 -2.427 1.797
H -2.311 0.588 1.045
O 2.959 -3.388 -0.149
C 1.673 -2.749 -0.310
B 0.663 -3.982 -0.362
C 0.411 -0.040 -0.610
C 1.415 -1.827 0.896
H 1.229 2.241 0.852
C 1.998 1.505 0.584
H -3.765 0.758 -2.250
C 0.217 -0.935 0.625
H 0.422 0.487 2.263
H 2.859 1.974 -1.763
C -1.504 2.246 2.981
H 2.589 -1.357 -1.651
H -3.579 1.464 -0.638
N -1.897 0.373 -1.429
H 1.152 2.417 -1.807
H -3.117 2.970 1.045
H 2.310 -1.219 1.054
O -0.680 -3.787 -0.514
C -1.265 0.941 0.977
H -0.441 -1.605 -1.818
H 3.632 -2.703 -0.164
N -1.170 2.282 1.565
H -0.600 1.873 -0.889
H -2.194 -0.546 -1.122
C -0.855 0.872 -0.538
H 1.731 0.998 -2.691
H -1.145 -4.628 -0.532
H -2.529 1.879 3.151
H 2.172 0.859 1.441
H -0.907 -0.643 2.458
C 1.673 -1.954 -1.628
N 1.682 0.720 -0.602
O 1.133 -5.251 -0.261
H -1.433 3.253 3.390
H 0.523 -0.510 -2.755
C -3.057 1.233 -1.573
C -2.056 3.240 0.926
H 2.091 -5.224 -0.162
H -1.841 3.325 -0.135
H 1.720 -2.654 -2.466
H 2.929 2.036 0.390
C 1.849 1.566 -1.774
H -0.605 -1.599 0.337
SMILES: CN[C@H]1[C@H](N(C)C)C[C@@H]2C[C@@](O)(B(O)O)CC[C@]21N(C)C

27
C7H11BBrN3O3S
H 1.342 1.628 4.025
C -1.016 0.955 -0.018
B 0.651 -0.026 3.307
H -1.040 2.094 1.872
C 0.451 0.470 1.808
N -1.674 0.172 -4.752
Br 1.816 1.965 1.516
H -0.533 1.813 -0.489
H -1.668 0.439 1.975
N -1.172 -1.009 -4.761
H 0.151 -2.227 -3.642
H 2.004 -1.319 -0.831
S -1.124 1.054 -3.415
O 0.334 -1.329 3.531
H -2.044 0.909 -0.369
C -0.336 -1.270 -3.715
H 0.448 -1.580 4.450
H 0.599 -1.466 1.234
N 0.639 -0.541 0.834
C -0.234 -0.330 -0.330
H 1.207 0.714 -1.519
C 0.639 -0.221 -1.587
C -0.918 1.080 1.501
O 1.038 0.767 4.330
C -0.182 -0.229 -2.837
H -0.898 -1.189 -0.455
O 1.519 -1.323 -1.663
SMILES: OB(O)[C@]1(Br)CC[C@@H]([C@@H](O)c2cnns2)N1

17
C5H8O4
C 0.727 -2.544 -1.447
C 0.395 1.688 0.536
O -1.946 1.240 1.165
H 0.429 -2.034 -2.359
H -0.109 -3.126 -1.070
O 1.146 -1.586 -0.461
H 1.591 -3.174 -1.619
C 0.708 0.253 0.942
O -0.912 -0.713 -0.558
H 1.779 0.152 1.075
C -1.055 2.147 0.571
H -1.080 3.071 1.146
H -1.997 0.478 0.576
C 0.208 -0.716 -0.098
H -1.335 2.394 -0.458
O 1.273 2.441 0.190
H 0.180 0.028 1.869
SMILES: COC(=O)CC(=O)CO

20
C6H8F3N3
C -0.412 -0.758 -0.371
H -0.118 -0.706 1.718
H 1.970 0.841 -1.111
N -1.087 -0.425 -2.511
N -1.258 -0.844 -3.552
C 1.062 -1.069 -0.616
N -0.948 0.134 -1.423
C -0.340 0.023 0.936
H 1.252 -1.384 -1.641
F -1.952 1.758 0.658
H 1.331 1.193 1.703
F -1.485 1.119 2.655
H 0.513 1.906 0.321
C -1.612 0.696 1.386
H 1.355 -1.891 0.040
H 2.764 0.015 0.216
C 0.855 0.968 0.752
H -1.038 -1.648 -0.291
F -2.646 -0.157 1.359
C 1.795 0.228 -0.230
SMILES: [N-]=[N+]=N[C@H]1CCC[C@H]1C(F)(F)F

26
C12H9F3N2
C -2.506 1.398 -1.685
C -2.827 2.584 -1.029
H 1.908 -2.787 -1.398
H -3.237 3.416 -1.582
H -1.721 -0.591 -1.485
F 4.724 -0.395 -0.944
N 0.463 -1.882 -0.227
H -1.191 -0.514 2.232
C -1.977 0.328 -0.974
F 4.290 -2.442 -1.458
C 2.767 -1.340 -0.053
H -1.937 1.701 2.119
F 4.960 -1.944 0.528
C 1.317 -0.265 1.294
H -2.873 3.605 0.858
H -2.668 1.308 -2.749
H -1.737 -1.640 0.984
C -2.621 2.690 0.341
C 4.199 -1.530 -0.484
C -1.165 -0.731 1.164
C 1.729 -2.058 -0.621
C -1.766 0.429 0.402
C -2.092 1.616 1.051
C 0.252 -0.983 0.733
H 1.138 0.465 2.073
N 2.573 -0.438 0.910
SMILES: FC(F)(F)c1cnc(Cc2ccccc2)cn1